Calculated positions (bohr), a relaxed molecule. Atoms in the order of the SMILES, hydrogens last

atom  x (bohr)  y (bohr)  z (bohr)
C1    2.976     1.343     -4.385
S2    2.756     2.868     -1.362
C3    0.584     0.886     0.184
C4    -0.091    1.513     2.668
C5    -1.797    -0.020    3.910
C6    -2.777    -2.122    2.657
C7    -1.986    -2.573    0.208
N8    -0.331    -1.111    -1.034
H9    3.687     -0.570    -4.179
H10   4.292     2.477     -5.482
H11   1.143     1.300     -5.302
H12   0.717     3.159     3.565
H13   -2.359    0.406     5.827
H14   -4.115    -3.371    3.559
H15   -2.695    -4.184    -0.836

SMILES: CSc1ccccn1